**Calculated conformers of COC(=O)C1(NC(=O)[C@H]2C[C@@H]([N+](=O)[O-])CC[C@H]2Cl)CCCCCC1 (gas phase, atoms numbered as in the SMILES, hydrogens last, machine-learned potential, ±0.004 eV)**

conformer: shape | energy above the lowest (eV)
1: C1-O2-C3-O4 -5°; O2-C3-C5-N6 -37°; C3-C5-N6-C7 -52°; C5-N6-C7-O8 4°; N6-C7-C9-C10 -9°; C7 on C9 equatorial; N12 on C11 equatorial; Cl18 on C17 axial | 0.000
2: C1-O2-C3-O4 2°; O2-C3-C5-N6 148°; C3-C5-N6-C7 -54°; C5-N6-C7-O8 -7°; N6-C7-C9-C10 -7°; C7 on C9 equatorial; N12 on C11 equatorial; Cl18 on C17 axial | 0.043
3: C1-O2-C3-O4 -6°; O2-C3-C5-N6 -46°; C3-C5-N6-C7 -48°; C5-N6-C7-O8 3°; N6-C7-C9-C10 -7°; C7 on C9 equatorial; N12 on C11 equatorial; Cl18 on C17 axial | 0.072
4: C1-O2-C3-O4 -2°; O2-C3-C5-N6 -151°; C3-C5-N6-C7 57°; C5-N6-C7-O8 9°; N6-C7-C9-C10 -177°; C7 on C9 equatorial; N12 on C11 equatorial; Cl18 on C17 axial | 0.100
5: C1-O2-C3-O4 -3°; O2-C3-C5-N6 -146°; C3-C5-N6-C7 52°; C5-N6-C7-O8 7°; N6-C7-C9-C10 177°; C7 on C9 equatorial; N12 on C11 equatorial; Cl18 on C17 axial | 0.159